**Reaction energies (computed, isolated molecules, 298.15 K, ±3 kJ/mol)**

reaction: heat of reaction (kJ/mol), Gibbs energy of reaction (kJ/mol)
C1CC2SCOC2N1 + hydrogen peroxide (OO) ⇌ O=S1COC2NCCC21 + water (O): -214, -207
C1CC2SCOC2N1 + chlorine (ClCl) ⇌ ClC1CNC2OCSC12 + hydrogen chloride (Cl): -121, -118
C1CC2SCOC2N1 + chlorine (ClCl) ⇌ ClC12CCNC1OCS2 + hydrogen chloride (Cl): -121, -117